Conformers (computed, isolated molecules, atoms numbered as in the SMILES, hydrogens last, ±0.4 kJ/mol):

C=Cc1cc(C(C)C)nc(SC)n1:

conformer: shape, relative energy (kJ/mol)
1: C1-C2-C3-C4 180°; C4-C5-C6-C7 -119°; N9-C10-S11-C12 -180°, 0.00
2: C1-C2-C3-C4 -180°; C4-C5-C6-C7 119°; N9-C10-S11-C12 1°, 0.51
3: C1-C2-C3-C4 180°; C4-C5-C6-C7 62°; N9-C10-S11-C12 -180°, 3.33
4: C1-C2-C3-C4 -9°; C4-C5-C6-C7 119°; N9-C10-S11-C12 1°, 3.63
5: C1-C2-C3-C4 180°; C4-C5-C6-C7 62°; N9-C10-S11-C12 0°, 4.42

C/C=C(/OC(=O)c1ccn[nH]1)c1cnnc(OC(F)(F)F)n1:

1: C2-C3-O4-C5 115°; C3-O4-C5-O6 0°; O4-C5-C7-C8 2°; C2-C3-C12-C13 158°; N15-C16-O17-C18 -175°, 0.00
2: C2-C3-O4-C5 -129°; C3-O4-C5-O6 9°; O4-C5-C7-C8 2°; C2-C3-C12-C13 33°; N15-C16-O17-C18 176°, 1.09
3: C2-C3-O4-C5 -129°; C3-O4-C5-O6 5°; O4-C5-C7-C8 1°; C2-C3-C12-C13 39°; N15-C16-O17-C18 -1°, 2.58
4: C2-C3-O4-C5 114°; C3-O4-C5-O6 1°; O4-C5-C7-C8 -179°; C2-C3-C12-C13 157°; N15-C16-O17-C18 1°, 5.40
5: C2-C3-O4-C5 -127°; C3-O4-C5-O6 7°; O4-C5-C7-C8 -175°; C2-C3-C12-C13 39°; N15-C16-O17-C18 -1°, 5.50

C/C=C(\OC(=O)c1ccn[nH]1)c1cnnc(OC(F)(F)F)n1:

1: C2-C3-O4-C5 98°; C3-O4-C5-O6 0°; O4-C5-C7-C8 0°; C2-C3-C12-C13 177°; N15-C16-O17-C18 -179°, 0.00
2: C2-C3-O4-C5 -121°; C3-O4-C5-O6 12°; O4-C5-C7-C8 3°; C2-C3-C12-C13 12°; N15-C16-O17-C18 178°, 0.04
3: C2-C3-O4-C5 98°; C3-O4-C5-O6 -1°; O4-C5-C7-C8 -1°; C2-C3-C12-C13 176°; N15-C16-O17-C18 -1°, 0.29
4: C2-C3-O4-C5 -90°; C3-O4-C5-O6 1°; O4-C5-C7-C8 1°; C2-C3-C12-C13 -179°; N15-C16-O17-C18 0°, 0.41
5: C2-C3-O4-C5 -122°; C3-O4-C5-O6 9°; O4-C5-C7-C8 3°; C2-C3-C12-C13 18°; N15-C16-O17-C18 1°, 2.29

CC(=O)N[C@@H]1CCC(=O)[C@@H](F)C1:

1: C1-C2-N4-C5 175°; C2-N4-C5-C6 -78°, 0.00
2: C1-C2-N4-C5 -178°; C2-N4-C5-C6 63°, 2.41
3: C1-C2-N4-C5 176°; C2-N4-C5-C6 -161°, 5.72
4: C1-C2-N4-C5 12°; C2-N4-C5-C6 -151°, 11.10
5: C1-C2-N4-C5 -178°; C2-N4-C5-C6 59°, 17.07